Isomers of C11H12O3S, calculated (isolated molecules, 298.15 K, from a machine-learned potential, ±1 kJ/mol)

isomer	enthalpy above the lowest of these (kJ/mol)
CC(=O)/C=C\c1cccc(S(C)(=O)=O)c1	16
CC(=O)/C=C/c1cccc(S(C)(=O)=O)c1	0